Proton affinity by substituent (computed, gas phase, 298.15 K, from a machine-learned potential, ±0.6 kcal/mol)

substituent: molecule, product, proton affinity (kcal/mol)
benzyl: Clc1ccc(Cc2ccccc2)nn1, Clc1ccc(Cc2ccccc2)[nH+]n1, 224.5
mercapto: Sc1ccc(Cl)nn1, Sc1ccc(Cl)n[nH+]1, 213.1
hydroxy: Oc1ccc(Cl)nn1, Oc1ccc(Cl)n[nH+]1, 210.7
carboxy: O=C(O)c1ccc(Cl)nn1, O=C(O)c1ccc(Cl)n[nH+]1, 209.7
methoxy: COc1ccc(Cl)nn1, COc1ccc(Cl)n[nH+]1, 215.9
cyano: N#Cc1ccc(Cl)nn1, N#Cc1ccc(Cl)n[nH+]1, 200.4
nitro: O=[N+]([O-])c1ccc(Cl)nn1, O=[N+]([O-])c1ccc(Cl)n[nH+]1, 200.5
aminomethyl: NCc1ccc(Cl)nn1, NCc1ccc(Cl)n[nH+]1, 225.9
ethynyl: C#Cc1ccc(Cl)nn1, C#Cc1ccc(Cl)n[nH+]1, 215.2
methoxycarbonyl: COC(=O)c1ccc(Cl)nn1, COC(=O)c1ccc(Cl)n[nH+]1, 216.6
dimethylamino: CN(C)c1ccc(Cl)nn1, CN(C)c1ccc(Cl)n[nH+]1, 228.4
tert-butyl: CC(C)(C)c1ccc(Cl)nn1, CC(C)(C)c1ccc(Cl)n[nH+]1, 223.2
acetoxy: CC(=O)Oc1ccc(Cl)nn1, CC(=O)Oc1ccc(Cl)n[nH+]1, 218.4
amino: Nc1ccc(Cl)nn1, Nc1ccc(Cl)n[nH+]1, 221.1
formyl: O=Cc1ccc(Cl)nn1, O=Cc1ccc(Cl)n[nH+]1, 207.7
fluoro: Fc1ccc(Cl)nn1, Fc1ccc(Cl)n[nH+]1, 204.4
ethyl: CCc1ccc(Cl)nn1, CCc1ccc(Cl)n[nH+]1, 220.8
methylthio: CSc1ccc(Cl)nn1, CSc1ccc(Cl)n[nH+]1, 218.0
isopropyl: CC(C)c1ccc(Cl)nn1, CC(C)c1ccc(Cl)n[nH+]1, 221.4
bromo: Clc1ccc(Br)nn1, Clc1ccc(Br)[nH+]n1, 210.2